A distorted molecule, calculated positions (nm) and forces (kJ/mol/nm, ±9). Atoms in the order of the SMILES, hydrogens last

**O=C(COC(F)(F)F)SCOC(F)(F)F**

Energy above the relaxed shape: 139.4 kJ/mol

Positions:
O1 -0.0852 -0.0019 -0.0719
C2 -0.0097 0.0413 0.0043
C3 0.0899 0.1552 -0.0142
O4 0.0530 0.2412 -0.1216
C5 -0.0358 0.3359 -0.0838
F6 -0.1379 0.2971 -0.0182
F7 0.0213 0.4385 -0.0122
F8 -0.0755 0.3887 -0.2064
S9 0.0274 -0.0308 0.1646
C10 -0.0731 -0.1924 0.1373
O11 0.0066 -0.2975 0.1059
C12 0.0435 -0.3333 -0.0149
F13 0.1160 -0.2263 -0.0724
F14 -0.0775 -0.3301 -0.0958
F15 0.0986 -0.4393 -0.0287
H16 0.0915 0.2126 0.0767
H17 0.1909 0.1268 -0.0306
H18 -0.1156 -0.2021 0.2383
H19 -0.1474 -0.1683 0.0624

Forces:
O1 -2321 -745 -2328
C2 3343 620 2221
C3 -1198 979 -272
O4 -273 7 884
C5 1658 2316 -3437
F6 -1282 -797 891
F7 -385 -1120 -638
F8 159 -305 2000
S9 -912 -1197 -179
C10 -48 2782 927
O11 1408 -2625 1747
C12 -4889 7841 -2894
F13 -268 -1843 571
F14 1906 -590 883
F15 2394 -4060 101
H16 -11 244 639
H17 604 -822 -351
H18 169 -633 -647
H19 -57 -52 -118